**Computed reaction enthalpies from bond strengths (isolated molecules, 298.15 K, bond dissociation enthalpies in kJ/mol, ±2 kJ/mol)**

ClCC=CCc1ccccc1 + hydrogen chloride, Cl -> ClCC=CCCl + benzene, c1ccccc1
Broken: C-C in ClCC=CCc1ccccc1 368.4, Cl-H in hydrogen chloride, Cl 431.1
Formed: C-Cl in ClCC=CCCl 288.4, C-H in benzene, c1ccccc1 471.0
ΔH = 799.5 - 759.4 = 40.1 kJ/mol

ClCC=COc1ccccc1 + chlorine, ClCl -> hydrogen chloride, Cl + ClCC=COc1cccc(Cl)c1
Broken: H-C in ClCC=COc1ccccc1 472.2, Cl-Cl in chlorine, ClCl 242.0
Formed: H-Cl in hydrogen chloride, Cl 431.1, C-Cl in ClCC=COc1cccc(Cl)c1 403.7
ΔH = 714.2 - 834.8 = -120.6 kJ/mol

Clc1ccc(C=CBr)cc1 + methane, C -> chloromethane, CCl + BrC=Cc1ccccc1
Broken: Cl-C in Clc1ccc(C=CBr)cc1 406.3, C-H in methane, C 438.0
Formed: Cl-C in chloromethane, CCl 349.7, C-H in BrC=Cc1ccccc1 473.2
ΔH = 844.3 - 822.9 = 21.4 kJ/mol

FC(F)(F)C=CCc1ccccc1 + water, O -> OCC=CC(F)(F)F + benzene, c1ccccc1
Broken: C-C in FC(F)(F)C=CCc1ccccc1 373.7, O-H in water, O 496.4
Formed: C-O in OCC=CC(F)(F)F 333.9, C-H in benzene, c1ccccc1 471.0
ΔH = 870.1 - 804.9 = 65.2 kJ/mol

FC(F)(F)OC=CCl + water, O -> OOC=CCl + fluoroform, FC(F)F
Broken: O-C in FC(F)(F)OC=CCl 314.3, O-H in water, O 496.4
Formed: O-O in OOC=CCl 66.5, C-H in fluoroform, FC(F)F 446.1
ΔH = 810.7 - 512.6 = 298.1 kJ/mol